**Computed isomers (isolated molecules, 298.15 K)**

**C3H3N3O2S (±0.19 kcal/mol)**

isomer	enthalpy above the lowest of these (kcal/mol)
O/N=C/c1nnsc1O	0.0
O/N=C\c1nnsc1O	1.9

**C12H16ClNO2 (±0.7 kcal/mol)**

isomer	enthalpy above the lowest of these (kcal/mol)
C[C@H](Cc1ccc(N)cc1)OC(=O)CCCl	0.0
CCC(=O)Nc1ccc(Cl)c(O)c1C(C)C	0.6
C[C@H](Cc1ccc(Cl)cc1)OC(=O)CCN	4.2
C[C@H](CCN)OC(=O)Cc1ccc(Cl)cc1	6.3
COc1ccc([C@H](Cl)CCNC(C)=O)cc1	10.9
CN(CCCO)C(=O)Cc1ccc(Cl)cc1	14.1
COC[C@H](Cc1ccccc1)C(=O)NCCl	14.9
N#C[C@H]1CO[C@H]2CC[C@@H]3CC[C@@H](O)[C@]3(Cl)[C@@H]12	20.7
CC(C)[C@H](Cl)CCc1ccc([N+](=O)[O-])cc1	66.7
CC(C)(C)C[C@H](Cl)c1ccc([N+](=O)[O-])cc1	68.9

**C7H11NO4 (±0.2 kcal/mol)**

isomer	enthalpy above the lowest of these (kcal/mol)
C=CO[C@H](/C=C/COC)[N+](=O)[O-]	0.0
C=CO[C@H](/C=C\COC)[N+](=O)[O-]	0.5

**C13H19N5 (±0.3 kcal/mol)**

isomer	enthalpy above the lowest of these (kcal/mol)
c1cc(/N=N/[C@H]2CC[C@@H]3CCNC[C@H]3C2)ncn1	0.0
c1cc(/N=N/[C@H]2CC[C@@H]3CCNC[C@@H]3C2)ncn1	3.6
c1cc(/N=N/[C@H]2CC[C@H]3CCNC[C@@H]3C2)ncn1	8.6